# Computed proton affinities (gas phase, 298.15 K, ±0.5 kcal/mol)

## CC(=O)c1c(B(O)OP(C)C)noc1S(C)(=O)=O

ion formed	atom	proton affinity (kcal/mol)
CC(=O)c1c(B(O)O[PH+](C)C)noc1S(C)(=O)=O	P	233.7
CC(=O)c1c(B(O)OP(C)C)[nH+]oc1S(C)(=O)=O	N	208.1
CC(=[OH+])c1c(B(O)OP(C)C)noc1S(C)(=O)=O	O	199.1
CC(=O)c1c(B(O)[OH+]P(C)C)noc1S(C)(=O)=O	O	198.1
CC(=O)c1c(B(O)OP(C)C)noc1S(C)(=O)=[OH+]	O	183.9

## CS(=O)(=O)C1CC(=O)OC1=O

ion formed	atom	proton affinity (kcal/mol)
CS(=O)(=O)C1CC(=O)OC1=[OH+]	O	186.9
CS(=O)(=O)C1CC(=[OH+])OC1=O	O	185.7
CS(=O)(=[OH+])C1CC(=O)OC1=O	O	185.1

## CSc1cc(CO)no1

ion formed	atom	proton affinity (kcal/mol)
CSc1cc(CO)[nH+]o1	N	216.3
CSc1cc(C[OH2+])no1	O	193.0
C[SH+]c1cc(CO)no1	S	188.5

## O=c1ccoc(C2CO2)c1

ion formed	atom	proton affinity (kcal/mol)
O=c1ccoc(C2C[OH+]2)c1	O	184.2